## Conformers of C/N=C(/CC=O)C1CC1, calculated (isolated molecules, atoms numbered as in the SMILES, hydrogens last, ±0.4 kJ/mol)

| conformer | shape | relative energy (kJ/mol) |
| --- | --- | --- |
| 1 | N2-C3-C4-C5 83°; C3-C4-C5-O6 119°; N2-C3-C7-C8 -153° | 0.00 |
| 2 | N2-C3-C4-C5 103°; C3-C4-C5-O6 120°; N2-C3-C7-C8 -178° | 4.68 |
| 3 | N2-C3-C4-C5 -6°; C3-C4-C5-O6 -120°; N2-C3-C7-C8 -167° | 4.69 |
| 4 | N2-C3-C4-C5 -103°; C3-C4-C5-O6 -4°; N2-C3-C7-C8 166° | 5.19 |
| 5 | N2-C3-C4-C5 -99°; C3-C4-C5-O6 -117°; N2-C3-C7-C8 -131° | 11.06 |